## Geometry (calculated, gas phase, Å, at the energy minimum)

### COCC(=O)N[C@@H]1C[C@@H]1Oc1cnnc(S(C)(=O)=O)c1, C11H15N3O5S

35
COCC(=O)N[C@@H]1C[C@@H]1Oc1cnnc(S(C)(=O)=O)c1 C11H15N3O5S
H 1.19 -0.42 3.26
N -1.60 0.89 -1.74
H -2.09 3.43 -2.37
H 2.95 0.22 -2.69
H -1.81 4.90 -1.37
N -1.88 -0.41 -1.90
C 0.82 -1.14 2.54
O 1.65 -0.22 -1.14
C -1.27 1.31 -0.54
O -0.90 3.41 0.93
C 1.73 -2.06 0.40
C 0.29 -2.43 3.09
N 1.46 -1.05 1.27
C -1.39 -0.80 0.43
H 1.32 -0.28 -3.19
H 0.41 -3.30 2.47
S -0.81 3.04 -0.45
O 1.76 -3.25 0.66
C -1.17 0.54 0.62
C -0.67 -1.41 2.58
H 1.48 -2.22 -1.69
H -0.90 0.99 1.56
H -1.31 -0.85 3.25
C 1.89 0.28 -2.45
C -1.77 -1.22 -0.86
O 0.43 3.20 -1.15
H -1.98 -2.27 -1.04
H 1.57 1.32 -2.45
H 3.11 -1.70 -1.20
H 1.45 -0.14 0.83
C 2.03 -1.57 -1.00
H -3.03 3.69 -0.86
O -1.27 -1.77 1.36
H 0.36 -2.57 4.16
C -2.08 3.84 -1.36

Rotational constants (GHz): 0.512, 0.243, 0.218

### COCC(=O)N[C@@H]1C[C@H]1Oc1cnnc(S(C)(=O)=O)c1, C11H15N3O5S

35
COCC(=O)N[C@@H]1C[C@H]1Oc1cnnc(S(C)(=O)=O)c1 C11H15N3O5S
H 1.73 0.95 1.86
C 0.82 -1.59 2.78
C -1.20 -2.28 -0.26
H -0.54 4.17 -3.03
H -0.96 -3.90 1.21
H 0.93 4.63 -2.11
C 0.04 4.01 -2.13
H 1.16 -1.28 0.81
O 2.94 -0.74 1.89
H -0.00 -0.13 -0.92
N 0.45 -1.58 1.47
H 2.40 -0.71 3.90
C -2.02 -0.56 -1.60
H 3.24 1.03 0.95
C -0.86 1.37 -2.19
H -0.37 -2.62 -0.87
N -2.98 1.15 -3.00
O 0.06 -1.81 3.69
S 0.64 2.35 -2.14
C -0.86 0.17 -1.50
C 2.78 0.67 1.86
N -1.85 1.86 -2.91
H 2.78 -2.29 3.19
C 2.30 -1.33 3.00
C -0.91 -1.69 1.08
O -2.27 -1.75 -1.01
H -0.56 4.16 -1.24
H -3.99 -0.55 -2.48
O 1.25 2.06 -0.88
C -1.56 -3.04 0.97
C -3.06 -0.02 -2.38
H -1.56 -0.88 1.40
O 1.36 2.13 -3.35
H -2.61 -3.10 1.22
H 3.27 1.12 2.73

Rotational constants (GHz): 0.406, 0.216, 0.151

### O=C(NC1CCCCC1)c1ccc2occc2c1, C15H17NO2

35
O=C(NC1CCCCC1)c1ccc2occc2c1 C15H17NO2
C 0.64 1.59 -1.95
C 0.93 2.03 -3.24
C 0.97 -0.05 -0.03
O 2.28 1.55 -5.22
H -2.81 1.06 4.22
N -0.22 0.35 0.50
C 3.38 -0.29 -4.49
C 2.50 0.16 -3.44
H 3.63 0.65 -6.50
C -1.33 -1.53 1.65
H 0.22 -0.26 2.41
H -2.18 -1.44 0.97
H -1.26 0.26 4.47
C -1.82 -2.03 3.01
C -2.11 0.34 3.78
C -2.77 -1.03 3.65
H 2.68 -1.12 -1.69
H -0.62 -2.22 1.21
C 1.86 1.29 -3.95
H -1.12 1.81 2.54
H -0.05 2.17 -1.35
H -3.10 -1.39 4.63
H 0.47 2.92 -3.65
H -2.31 -3.00 2.89
C -1.62 0.85 2.43
O 1.75 -0.77 0.57
H -0.96 -2.19 3.66
C 1.26 0.45 -1.41
H -3.67 -0.94 3.03
H 4.04 -1.13 -4.49
C 3.20 0.58 -5.51
H -0.91 0.74 -0.11
H -2.48 1.00 1.77
C -0.67 -0.16 1.79
C 2.20 -0.26 -2.15

Rotational constants (GHz): 1.514, 0.158, 0.149

### C=C/C=C/[C@@H]1C[C@@H]1c1cccs1, C11H12S

24
C=C/C=C/[C@@H]1C[C@@H]1c1cccs1 C11H12S
H 0.78 -0.18 -0.58
H 1.81 1.32 -2.21
C 0.53 0.17 1.56
H 1.79 2.41 0.70
C 0.57 -1.27 2.01
H 0.85 -1.48 3.03
C 2.65 3.18 -1.74
C -2.51 -2.28 -1.14
H -1.04 -3.11 0.30
C -1.62 -2.26 -0.03
H -2.69 -3.15 -1.76
C -1.56 -1.04 0.58
C 2.02 2.04 -1.43
H -1.33 -0.35 2.63
H -3.83 -0.81 -2.11
C -3.11 -1.08 -1.35
C -0.76 -0.63 1.75
H 2.95 3.40 -2.75
C 0.97 0.53 0.21
H 2.87 3.91 -0.98
C 1.59 1.68 -0.09
H 0.92 -1.99 1.28
H 0.73 0.91 2.33
S -2.60 0.09 -0.21

Rotational constants (GHz): 1.239, 0.480, 0.396

### C=C/C=C\[C@@H]1C[C@@H]1c1cccs1, C11H12S

24
C=C/C=C\[C@@H]1C[C@@H]1c1cccs1 C11H12S
C 1.87 3.30 -0.41
H -0.88 -1.38 -2.47
C 0.71 1.58 0.94
C -0.62 -1.65 -1.45
C -1.08 -0.00 1.91
C -0.00 2.74 0.84
C -0.27 -3.04 -1.23
H 1.06 0.01 2.40
C -0.64 -0.68 -0.52
H -0.96 2.89 1.32
C -0.32 -0.83 0.90
H -0.01 -4.99 -2.01
H -1.83 0.67 1.52
C -0.28 -3.96 -2.20
H 0.26 4.72 -0.13
H -0.54 -3.69 -3.22
H -0.91 0.33 -0.84
C 0.35 0.33 1.65
H 2.57 3.84 -1.02
S 2.19 1.69 0.07
C 0.66 3.73 0.06
H -1.33 -0.46 2.86
H -0.01 -1.81 1.23
H 0.00 -3.35 -0.23

Rotational constants (GHz): 1.545, 0.433, 0.384

### C=C[C@@H](OC(=O)CC1CC1)C(C)(C)C, C12H20O2

34
C=C[C@@H](OC(=O)CC1CC1)C(C)(C)C C12H20O2
H 1.98 2.07 0.55
H 3.01 -1.88 1.24
H -0.75 3.42 0.59
H -1.98 0.62 -2.26
H 0.07 1.72 -2.64
C -0.36 -2.62 0.76
H 0.59 3.82 -0.49
C 1.94 -3.80 0.87
H -0.53 -3.13 1.70
H 0.67 1.57 1.63
O -0.77 -0.54 -0.24
H 1.47 0.38 0.59
H -1.57 1.10 0.75
H -3.64 1.96 -0.06
H -0.96 -3.10 -0.01
C 1.10 -2.65 0.39
C 1.11 1.41 0.65
C 0.11 1.72 -0.46
C 2.12 -2.43 1.48
H 2.72 -4.16 0.22
C -0.29 3.19 -0.37
C 0.73 1.43 -1.82
H -1.01 3.45 -1.15
C -0.84 -1.20 0.93
H 1.74 -2.27 2.48
H 1.46 -4.55 1.47
H -4.14 1.68 -1.82
H 1.34 -2.25 -0.58
C -2.21 1.01 -1.28
C -1.15 0.86 -0.23
H 0.97 0.37 -1.93
H 1.66 1.99 -1.92
C -3.39 1.58 -1.04
O -1.22 -0.72 1.97

Rotational constants (GHz): 1.106, 0.421, 0.366